Calculated positions (Å) and forces (eV/Å, ±0.009), a distorted molecule. Atoms in the order of the SMILES, hydrogens last

C=C(C)C[C@H](Br)[C@@H]1CO1:

Energy above the relaxed shape: 0.321 eV

20
positions, forces
C 0.774 -1.122 -1.663 1.093 0.055 -0.885
C 0.800 -0.955 -0.339 -1.397 -0.856 -0.792
C 1.986 -0.616 0.438 1.606 2.426 -0.574
C -0.454 -1.203 0.432 -1.190 0.540 0.683
C -1.015 0.104 1.037 0.640 0.535 0.713
Br -2.469 -0.310 2.281 -0.019 -0.097 0.012
C -1.545 1.070 0.027 2.497 1.083 0.472
C -0.593 2.082 -0.543 -1.408 -0.112 0.333
O -1.655 2.430 0.401 0.487 -0.190 -0.130
H -0.137 -1.390 -2.228 0.676 0.184 0.487
H 1.739 -1.014 -2.221 -1.114 -0.060 0.315
H 2.888 -0.509 -0.224 -0.794 -0.195 0.666
H 1.863 0.383 0.948 0.079 -0.848 -0.481
H 2.198 -1.294 1.221 0.175 -0.953 0.745
H -1.284 -1.610 -0.187 0.752 -0.038 0.293
H -0.262 -1.874 1.286 -0.114 0.063 -0.423
H -0.271 0.646 1.670 -0.541 -0.551 -0.482
H -2.309 0.719 -0.574 -1.498 -0.649 -1.190
H -0.798 2.463 -1.549 0.330 -0.214 0.411
H 0.412 2.185 -0.135 -0.261 -0.121 -0.175

Bond to hydrogen, length, relaxed length, force on H away from its neighbour:
C1–H10 1.105 1.082 -0.851
C1–H11 1.120 1.080 -1.123
C3–H12 1.124 1.088 -1.048
C3–H13 1.128 1.092 -0.977
C3–H14 1.057 1.092 1.198
C4–H15 1.113 1.091 -0.710
C4–H16 1.103 1.091 -0.386
C5–H17 1.117 1.087 -0.901
C7–H18 1.033 1.086 2.020
C8–H19 1.095 1.083 -0.514
C8–H20 1.090 1.083 -0.318